Computed proton affinities (gas phase, 298.15 K, from a machine-learned potential, ±0.5 kcal/mol)

CC(C)(C)c1cc(N)nc(S)c1:

ion formed: atom; proton affinity (kcal/mol)
CC(C)(C)c1cc(N)[nH+]c(S)c1: N; 228.2
CC(C)(C)c1cc([NH3+])nc(S)c1: N; 210.9
CC(C)(C)c1cc(N)nc([SH2+])c1: S; 196.5

NCCCCO:

[NH3+]CCCCO: N; 230.0